**Vibrations, calculated (gas phase, harmonic)**

COCC[C@H](C)S, C5H12OS

Harmonic vibrations (cm^-1): 42, 87, 112, 178, 206, 247, 253, 305, 314, 367, 389, 562, 644, 828, 858, 905, 968, 1018, 1052, 1088, 1134, 1154, 1178, 1188, 1216, 1254, 1280, 1320, 1340, 1400, 1414, 1430, 1475, 1482, 1497, 1500, 1502, 1512, 1527, 2708, 2984, 2996, 3020, 3030, 3036, 3051, 3079, 3093, 3108, 3123, 3139
Zero-point energy: 103.8 kcal/mol
Entropy at 298.15 K (vibrations below 60 cm^-1 counted as 60): 399.3 J/(mol K)
Rotational constants (GHz): 3.440, 1.130, 0.978

NC(=O)N(CCO)C(=O)O, C4H8N2O4

Harmonic vibrations (cm^-1): 73, 91, 122, 160, 185, 234, 289, 321, 413, 461, 487, 507, 573, 614, 625, 663, 774, 786, 796, 884, 913, 976, 1034, 1108, 1129, 1160, 1200, 1266, 1271, 1291, 1355, 1405, 1456, 1462, 1488, 1524, 1540, 1650, 1728, 1840, 3038, 3087, 3103, 3153, 3212, 3531, 3678, 3870
Zero-point energy: 89.4 kcal/mol
Entropy at 298.15 K (vibrations below 60 cm^-1 counted as 60): 405.9 J/(mol K)
Rotational constants (GHz): 1.712, 1.265, 0.801

CCN1[C@H](C)C[C@H]2CCN(C)C[C@H]21, C11H22N2

Harmonic vibrations (cm^-1): 54, 80, 105, 145, 194, 223, 236, 261, 268, 283, 304, 312, 348, 375, 406, 418, 459, 490, 538, 602, 709, 719, 765, 794, 816, 834, 871, 894, 938, 953, 968, 1003, 1033, 1036, 1052, 1062, 1084, 1090, 1109, 1122, 1142, 1160, 1171, 1177, 1204, 1216, 1233, 1256, 1262, 1284, 1300, 1315, 1322, 1329, 1342, 1356, 1373, 1383, 1387, 1398, 1400, 1407, 1412, 1420, 1425, 1460, 1477, 1493, 1495, 1495, 1498, 1501, 1506, 1510, 1511, 1512, 1523, 2880, 2884, 2898, 2928, 2932, 3031, 3038, 3040, 3044, 3045, 3057, 3067, 3069, 3071, 3084, 3094, 3099, 3106, 3114, 3118, 3120, 3125
Zero-point energy: 203.6 kcal/mol
Entropy at 298.15 K (vibrations below 60 cm^-1 counted as 60): 463.1 J/(mol K)
Rotational constants (GHz): 1.229, 0.627, 0.486